# Geometry (computed, isolated molecules, Å, at the energy minimum)

26
C9H13NO2S
C 0.4229 2.0836 2.8311
H -0.0002 -3.3354 -1.6772
H 2.4680 -0.9209 -1.0512
C -1.5912 1.6909 1.0682
O 2.2574 -0.7457 -0.1227
H 0.9640 -2.3620 -0.0742
O 1.6078 -1.2729 -2.7565
H -0.7595 1.3266 -1.4422
C 0.7365 1.6394 1.5522
C -0.0225 0.9188 -0.7488
H -0.3888 -3.2189 -3.4099
H 1.2099 2.2492 3.5557
S 0.1377 -1.1082 -2.5463
H 1.7626 1.4424 1.2728
C -0.0848 -0.6122 -0.8018
C -1.8013 2.1322 2.3688
H -1.0831 -0.9567 -0.5161
C 0.9717 -1.2797 0.0824
C -0.5362 -2.7663 -2.4327
H -2.8047 2.3398 2.7182
N -0.8205 2.3303 3.2524
H 0.9651 1.2391 -1.0788
C -0.2925 1.4341 0.6369
H -1.5990 -2.7071 -2.2055
H 0.7133 -1.1008 1.1256
H -2.4326 1.5604 0.3996

Structure: C[S@](=O)[C@@H](CO)Cc1ccncc1